**Geometry (computed, isolated molecules, Å, at the energy minimum)**

20
C8H11Br
H -1.0422 -2.4027 0.0627
H 2.0020 0.0462 -0.8730
H 1.4024 2.4187 -1.2692
C 0.0627 -0.5843 -0.1160
H -0.3254 2.0704 -0.8099
H -0.5015 0.3888 -2.6397
Br -0.0094 -2.5552 -2.1951
H 1.0896 1.4886 1.2755
H 0.1423 1.1909 2.8346
C -1.2496 -0.9469 2.0594
C 0.5950 1.7024 -1.2376
C 0.3623 0.9034 1.8161
H -2.2028 -1.0242 1.5356
C 0.9449 0.2617 -0.9698
C -0.4124 -1.7675 -0.5363
H 1.2224 0.7043 -3.1295
H -1.4247 -0.4709 3.0211
H -0.8938 -1.9612 2.2453
C 0.4897 0.6907 -2.3376
C -0.2516 -0.1531 1.2632

Structure: C=C(C)/C(=C/Br)C1CC1